# Computed enthalpies of isomers (gas phase, 298.15 K, machine-learned potential, ±0.2 kcal/mol)

## C4H6FNO2

isomer: enthalpy above the lowest of these (kcal/mol)
O=C(O)[C@@H]1N[C@@H]1CF: 2.0
O=C(O)[C@@H]1N[C@H]1CF: 0.0

## C13H10N2O

N#CC[C@@H](C=O)/C=C\c1ccc(C#N)cc1: 1.1
N#CC[C@@H](C=O)/C=C/c1ccc(C#N)cc1: 0.0

## C15H25F2N3O4

CC(=O)NCc1coc([C@@H]([C@@H](O)[C@H](C)CO)C(F)(F)CN)c1CN: 6.7
CC(=O)NCc1coc([C@@H]([C@@H](O)[C@@H](C)CO)C(F)(F)CN)c1CN: 4.6
CC(=O)NCc1coc([C@@H]([C@H](O)[C@H](C)CO)C(F)(F)CN)c1CN: 4.3
CC(=O)NCc1coc([C@@H]([C@H](O)[C@@H](C)CO)C(F)(F)CN)c1CN: 0.0

## C11H12ClN

C=CCC/N=C\c1ccc(Cl)cc1: 6.1
C=CCC/N=C/c1ccc(Cl)cc1: 0.0

## C10H12O3Si

O=C(/C=C(/O)[SiH3])COc1ccccc1: 4.0
O=C(/C=C(\O)[SiH3])COc1ccccc1: 0.0

## C6H10O3

O=C1[C@@H](CO)CC[C@@H]1O: 0.2
O=C1[C@@H](CO)CC[C@H]1O: 0.0